**Computed conformers (gas phase, atoms numbered as in the SMILES, hydrogens last, ±0.1 kcal/mol)**

OCC/C=C\C=C/c1ccc(C(F)(F)F)cc1:

| conformer | shape | energy above the lowest (kcal/mol) |
| --- | --- | --- |
| 1 | H18-O1-C2-C3 -58°; O1-C2-C3-C4 64°; C2-C3-C4-C5 -99°; C4-C5-C6-C7 -173°; C6-C7-C8-C9 40° | 0.00 |
| 2 | H18-O1-C2-C3 179°; O1-C2-C3-C4 -178°; C2-C3-C4-C5 -95°; C4-C5-C6-C7 -175°; C6-C7-C8-C9 -141° | 1.58 |
| 3 | H18-O1-C2-C3 178°; O1-C2-C3-C4 -63°; C2-C3-C4-C5 -132°; C4-C5-C6-C7 175°; C6-C7-C8-C9 141° | 1.61 |
| 4 | H18-O1-C2-C3 67°; O1-C2-C3-C4 -60°; C2-C3-C4-C5 -85°; C4-C5-C6-C7 -178°; C6-C7-C8-C9 -139° | 1.67 |
| 5 | H18-O1-C2-C3 66°; O1-C2-C3-C4 -180°; C2-C3-C4-C5 -93°; C4-C5-C6-C7 -176°; C6-C7-C8-C9 41° | 1.74 |

OCC/C=C\C=C\c1ccc(C(F)(F)F)cc1:

| conformer | shape | energy above the lowest (kcal/mol) |
| --- | --- | --- |
| 1 | H18-O1-C2-C3 -59°; O1-C2-C3-C4 65°; C2-C3-C4-C5 -93°; C4-C5-C6-C7 -179°; C6-C7-C8-C9 -166° | 0.00 |
| 2 | H18-O1-C2-C3 -180°; O1-C2-C3-C4 178°; C2-C3-C4-C5 91°; C4-C5-C6-C7 -178°; C6-C7-C8-C9 6° | 1.71 |
| 3 | H18-O1-C2-C3 179°; O1-C2-C3-C4 -177°; C2-C3-C4-C5 -96°; C4-C5-C6-C7 179°; C6-C7-C8-C9 -8° | 1.73 |
| 4 | H18-O1-C2-C3 176°; O1-C2-C3-C4 -63°; C2-C3-C4-C5 -126°; C4-C5-C6-C7 180°; C6-C7-C8-C9 6° | 1.78 |
| 5 | H18-O1-C2-C3 179°; O1-C2-C3-C4 -176°; C2-C3-C4-C5 -111°; C4-C5-C6-C7 -178°; C6-C7-C8-C9 10° | 1.80 |

C=C[C@H](Br)O/C=C/CC#N:

| conformer | shape | energy above the lowest (kcal/mol) |
| --- | --- | --- |
| 1 | C1-C2-C3-Br4 -110°; C2-C3-O5-C6 -165°; C3-O5-C6-C7 -5°; C6-C7-C8-C9 0° | 0.00 |
| 2 | C1-C2-C3-Br4 -111°; C2-C3-O5-C6 -165°; C3-O5-C6-C7 -5°; C6-C7-C8-C9 -117° | 0.29 |
| 3 | C1-C2-C3-Br4 -109°; C2-C3-O5-C6 -169°; C3-O5-C6-C7 -164°; C6-C7-C8-C9 1° | 0.30 |
| 4 | C1-C2-C3-Br4 -110°; C2-C3-O5-C6 -172°; C3-O5-C6-C7 169°; C6-C7-C8-C9 -122° | 1.39 |

18
C=C[C@H](Br)O/C=C/CC#N conformer 1, 0.00 kcal/mol
C 1.2826 -3.2048 -1.2604
C 1.7420 -2.0315 -0.8343
C 0.8770 -0.8309 -0.7528
Br 1.4579 0.4425 -2.1684
O 1.0128 -0.2601 0.4995
C 0.0933 0.6660 0.8965
C -0.8976 1.1797 0.1707
C -1.8669 2.1943 0.7150
C -1.6113 2.5558 2.1085
N -1.3908 2.8264 3.2101
H 0.2530 -3.3269 -1.5686
H 1.9264 -4.0692 -1.3182
H 2.7695 -1.8934 -0.5256
H -0.1630 -1.0420 -0.9940
H 0.2728 0.9509 1.9229
H -1.0391 0.9178 -0.8671
H -2.8890 1.8185 0.6479
H -1.8297 3.1070 0.1182

18
C=C[C@H](Br)O/C=C/CC#N conformer 2, 0.29 kcal/mol
C -2.8743 1.5180 -1.5524
C -2.6439 0.4034 -0.8641
C -1.2726 -0.1127 -0.6416
Br -1.0588 -1.7835 -1.6963
O -1.1004 -0.3709 0.7092
C 0.1679 -0.5436 1.1753
C 1.2959 -0.5940 0.4701
C 2.6178 -0.7773 1.1604
C 3.5030 0.3742 0.9547
N 4.1875 1.2886 0.7775
H -2.0640 2.0925 -1.9808
H -3.8793 1.8788 -1.7096
H -3.4447 -0.1823 -0.4332
H -0.5037 0.5525 -1.0287
H 0.1538 -0.6418 2.2511
H 1.3071 -0.5248 -0.6072
H 3.1313 -1.6625 0.7835
H 2.4774 -0.9146 2.2322

18
C=C[C@H](Br)O/C=C/CC#N conformer 3, 0.30 kcal/mol
C 0.4391 -1.0530 3.6477
C 0.5990 -0.0567 2.7812
C 0.7563 -0.2947 1.3280
Br 2.6346 0.1108 0.8110
O -0.1114 0.5270 0.6277
C -0.2377 0.2365 -0.7029
C -0.7661 1.1234 -1.5375
C -0.9967 0.8583 -2.9980
C -0.5970 -0.4883 -3.4051
N -0.2768 -1.5595 -3.6975
H 0.4214 -2.0839 3.3208
H 0.3311 -0.8628 4.7046
H 0.6250 0.9786 3.0936
H 0.6383 -1.3415 1.0536
H 0.0922 -0.7496 -1.0089
H -1.0569 2.0955 -1.1651
H -0.4431 1.5749 -3.6064
H -2.0513 0.9851 -3.2468

18
C=C[C@H](Br)O/C=C/CC#N conformer 4, 1.39 kcal/mol
C -3.3852 -1.2961 -1.4532
C -2.6076 -1.2102 -0.3775
C -1.1302 -1.1703 -0.4725
Br -0.4016 -2.8803 0.2423
O -0.6557 -0.1002 0.2694
C 0.6768 0.1725 0.1319
C 1.1916 1.2962 0.6180
C 2.6524 1.6114 0.4854
C 3.2902 1.8216 1.7896
N 3.7814 2.0007 2.8205
H -2.9652 -1.3443 -2.4486
H -4.4603 -1.3268 -1.3633
H -3.0138 -1.1644 0.6240
H -0.7707 -1.1504 -1.4994
H 1.2671 -0.5876 -0.3663
H 0.5542 2.0056 1.1275
H 2.8018 2.5191 -0.1013
H 3.1748 0.8036 -0.0264

C=C[C@H](Br)O/C=C\CC#N:

| conformer | shape | energy above the lowest (kcal/mol) |
| --- | --- | --- |
| 1 | C1-C2-C3-Br4 124°; C2-C3-O5-C6 -168°; C3-O5-C6-C7 -161°; C6-C7-C8-C9 -115° | 0.00 |
| 2 | C1-C2-C3-Br4 -111°; C2-C3-O5-C6 -169°; C3-O5-C6-C7 -170°; C6-C7-C8-C9 -119° | 0.15 |
| 3 | C1-C2-C3-Br4 -111°; C2-C3-O5-C6 -170°; C3-O5-C6-C7 169°; C6-C7-C8-C9 -126° | 0.21 |
| 4 | C1-C2-C3-Br4 -110°; C2-C3-O5-C6 -170°; C3-O5-C6-C7 -167°; C6-C7-C8-C9 131° | 0.35 |
| 5 | C1-C2-C3-Br4 -112°; C2-C3-O5-C6 -171°; C3-O5-C6-C7 173°; C6-C7-C8-C9 131° | 0.46 |

18
C=C[C@H](Br)O/C=C\CC#N conformer 1, 0.00 kcal/mol
C -2.1873 -0.0072 1.8405
C -1.0309 0.1230 2.4855
C 0.2943 0.0723 1.8185
Br 1.2690 1.7594 2.2394
O 0.1625 -0.0766 0.4537
C 1.3113 -0.3993 -0.2162
C 1.4172 -0.2133 -1.5272
C 0.3386 0.4161 -2.3604
C -0.2266 -0.5305 -3.3262
N -0.6591 -1.2848 -4.0880
H -3.1208 0.0309 2.3809
H -2.2229 -0.1545 0.7720
H -0.9950 0.2722 3.5556
H 0.9512 -0.6859 2.2438
H 2.1025 -0.8306 0.3833
H 2.3239 -0.5395 -2.0137
H -0.4633 0.7837 -1.7235
H 0.7356 1.2647 -2.9180

18
C=C[C@H](Br)O/C=C\CC#N conformer 2, 0.15 kcal/mol
C 2.8778 1.2301 1.7213
C 1.5773 1.2952 1.4497
C 1.0586 1.2115 0.0651
Br 0.3199 2.9839 -0.4515
O 0.0618 0.2507 0.0009
C -0.3481 -0.0884 -1.2603
C -1.4236 -0.8438 -1.4552
C -2.2963 -1.3424 -0.3399
C -2.3290 -2.8069 -0.2906
N -2.3536 -3.9624 -0.2698
H 3.2408 1.2967 2.7355
H 3.6109 1.1140 0.9345
H 0.8337 1.4158 2.2259
H 1.8418 1.0351 -0.6700
H 0.2617 0.2842 -2.0726
H -1.6760 -1.1125 -2.4696
H -3.3206 -0.9913 -0.4706
H -1.9373 -0.9696 0.6169

18
C=C[C@H](Br)O/C=C\CC#N conformer 3, 0.21 kcal/mol
C 0.9881 0.6368 -3.2709
C 0.7997 1.1605 -2.0627
C -0.4389 0.9240 -1.2863
Br -1.4673 2.6243 -1.1913
O -0.1043 0.4987 -0.0089
C -1.1452 0.0360 0.7518
C -0.9267 -0.6009 1.8972
C 0.4458 -0.8714 2.4428
C 0.6352 -2.2930 2.7440
N 0.7673 -3.4161 2.9827
H 0.2359 0.0158 -3.7383
H 1.8962 0.8219 -3.8242
H 1.5412 1.7872 -1.5855
H -1.1236 0.2368 -1.7788
H -2.1369 0.2447 0.3741
H -1.7837 -0.9326 2.4633
H 0.6123 -0.3106 3.3637
H 1.2049 -0.5620 1.7274

18
C=C[C@H](Br)O/C=C\CC#N conformer 4, 0.35 kcal/mol
C 2.5648 -2.6107 0.2360
C 1.3390 -2.1160 0.3854
C 1.0997 -0.7338 0.8607
Br 0.3177 -0.8071 2.6838
O 0.2225 -0.0937 -0.0028
C 0.0889 1.2548 0.1914
C -0.8936 1.9400 -0.3835
C -1.9491 1.3078 -1.2443
C -3.2918 1.7400 -0.8479
N -4.3425 2.0998 -0.5278
H 3.4416 -2.0178 0.4588
H 2.7206 -3.6226 -0.1061
H 0.4542 -2.7011 0.1728
H 2.0200 -0.1681 0.9957
H 0.8381 1.7199 0.8185
H -0.9284 3.0068 -0.2230
H -1.8079 1.5788 -2.2920
H -1.8939 0.2230 -1.1759

CC(C)(C)C#CCN(CO)c1nnno1:

| conformer | shape | energy above the lowest (kcal/mol) |
| --- | --- | --- |
| 1 | C6-C7-N8-C9 -60°; C7-N8-C9-O10 -81°; N8-C9-O10-H29 -76°; C7-N8-C11-N12 156° | 0.00 |
| 2 | C6-C7-N8-C9 -63°; C7-N8-C9-O10 -81°; N8-C9-O10-H29 -75°; C7-N8-C11-N12 156° | 0.03 |
| 3 | C6-C7-N8-C9 -74°; C7-N8-C9-O10 90°; N8-C9-O10-H29 73°; C7-N8-C11-N12 -159° | 0.47 |
| 4 | C6-C7-N8-C9 -78°; C7-N8-C9-O10 -71°; N8-C9-O10-H29 -71°; C7-N8-C11-N12 -168° | 1.41 |

Cc1nc(/N=C/c2ccc([N+](=O)[O-])nn2)cc(C(N)=O)n1:

| conformer | shape | energy above the lowest (kcal/mol) |
| --- | --- | --- |
| 1 | N3-C4-N5-C6 -29°; N5-C6-C7-C8 -2°; C9-C10-N11-O12 -12°; C16-C17-C18-N19 180°; C17-C18-N19-H29 180° | 0.00 |
| 2 | N3-C4-N5-C6 127°; N5-C6-C7-C8 0°; C9-C10-N11-O12 170°; C16-C17-C18-N19 180°; C17-C18-N19-H29 179° | 2.14 |
| 3 | N3-C4-N5-C6 -31°; N5-C6-C7-C8 180°; C9-C10-N11-O12 -8°; C16-C17-C18-N19 179°; C17-C18-N19-H29 -179° | 5.92 |